**Computed conformers (gas phase, atoms numbered as in the SMILES, hydrogens last, machine-learned potential, ±0.1 kcal/mol)**

**CC(=O)[C@]1(O)CC[C@H](C)CCC[C@H]1B(O)O**

{"conformer": "1", "shape": "C1-C2-C4-O5 -166°; C2-C4-O5-H20 -20°; C12-C13-B14-O15 84°; C13-B14-O15-H36 6°; C13-B14-O16-H37 176°; hydrogen bond O5-H···O3 1.93 Å; hydrogen bond O15-H···O5 1.92 Å", "delta_e_kcal_per_mol": 0.00}
{"conformer": "2", "shape": "C1-C2-C4-O5 27°; C2-C4-O5-H20 66°; C12-C13-B14-O15 -64°; C13-B14-O15-H36 -3°; C13-B14-O16-H37 179°; hydrogen bond O5-H···O16 1.97 Å", "delta_e_kcal_per_mol": 2.39}
{"conformer": "3", "shape": "C1-C2-C4-O5 27°; C2-C4-O5-H20 -85°; C12-C13-B14-O15 -150°; C13-B14-O15-H36 0°; C13-B14-O16-H37 8°; hydrogen bond O15-H···O3 2.27 Å", "delta_e_kcal_per_mol": 6.39}
{"conformer": "4", "shape": "C1-C2-C4-O5 166°; C2-C4-O5-H20 24°; C12-C13-B14-O15 -135°; C13-B14-O15-H36 1°; C13-B14-O16-H37 179°; hydrogen bond O5-H···O3 2.02 Å", "delta_e_kcal_per_mol": 7.22}
{"conformer": "5", "shape": "C1-C2-C4-O5 8°; C2-C4-O5-H20 -81°; C12-C13-B14-O15 -85°; C13-B14-O15-H36 -6°; C13-B14-O16-H37 1°; hydrogen bond O16-H···O5 1.90 Å", "delta_e_kcal_per_mol": 8.20}

**CC(=O)[C@]1(O)CC[C@H](C)CCC[C@@H]1B(O)O**

{"conformer": "1", "shape": "C1-C2-C4-O5 -78°; C2-C4-O5-H20 -72°; C12-C13-B14-O15 16°; C13-B14-O15-H36 175°; C13-B14-O16-H37 7°; hydrogen bond O16-H···O5 1.86 Å", "delta_e_kcal_per_mol": 0.00}
{"conformer": "2", "shape": "C1-C2-C4-O5 70°; C2-C4-O5-H20 73°; C12-C13-B14-O15 12°; C13-B14-O15-H36 176°; C13-B14-O16-H37 178°; hydrogen bond O5-H···O16 1.94 Å", "delta_e_kcal_per_mol": 1.82}
{"conformer": "3", "shape": "C1-C2-C4-O5 37°; C2-C4-O5-H20 77°; C12-C13-B14-O15 90°; C13-B14-O15-H36 15°; C13-B14-O16-H37 177°", "delta_e_kcal_per_mol": 3.78}
{"conformer": "4", "shape": "C1-C2-C4-O5 25°; C2-C4-O5-H20 -173°; C12-C13-B14-O15 90°; C13-B14-O15-H36 -177°; C13-B14-O16-H37 -180°", "delta_e_kcal_per_mol": 6.38}

**CC(=O)[C@]1(O)CC[C@@H](C)CCC[C@@H]1B(O)O**

{"conformer": "1", "shape": "C1-C2-C4-O5 -162°; C2-C4-O5-H20 -27°; C12-C13-B14-O15 -175°; C13-B14-O15-H36 1°; C13-B14-O16-H37 178°; hydrogen bond O5-H···O3 1.98 Å; hydrogen bond O15-H···O5 1.96 Å", "delta_e_kcal_per_mol": 0.00}
{"conformer": "2", "shape": "C1-C2-C4-O5 -167°; C2-C4-O5-H20 -22°; C12-C13-B14-O15 2°; C13-B14-O15-H36 178°; C13-B14-O16-H37 4°; hydrogen bond O5-H···O3 1.94 Å; hydrogen bond O16-H···O5 1.89 Å", "delta_e_kcal_per_mol": 0.22}
{"conformer": "3", "shape": "C1-C2-C4-O5 -163°; C2-C4-O5-H20 -27°; C12-C13-B14-O15 -177°; C13-B14-O15-H36 1°; C13-B14-O16-H37 178°; hydrogen bond O5-H···O3 1.97 Å; hydrogen bond O15-H···O5 1.96 Å", "delta_e_kcal_per_mol": 0.94}
{"conformer": "4", "shape": "C1-C2-C4-O5 -23°; C2-C4-O5-H20 -84°; C12-C13-B14-O15 -60°; C13-B14-O15-H36 -175°; C13-B14-O16-H37 177°", "delta_e_kcal_per_mol": 12.99}